**Isomers, calculated (gas phase, 298.15 K, machine-learned potential, ±0.2 kcal/mol)**

C14H13F

isomer	relative enthalpy (kcal/mol)
C#CC/C(=C\c1ccc(F)cc1)C1CC1	0.0
C#CC/C(=C/c1ccc(F)cc1)C1CC1	0.2

C2H5BrN2

isomer	relative enthalpy (kcal/mol)
C/N=N/CBr	0.0
C/N=N\CBr	9.6